Calculated bonds broken and formed (isolated molecules, 298.15 K, bond dissociation enthalpies in kJ/mol, ±1.8 kJ/mol)

C#CCCOC + Cl → CCl + C#CCCO
Broken: C-O in C#CCCOC 350.4, Cl-H in Cl 431.1
Formed: C-Cl in CCl 349.7, O-H in C#CCCO 443.3
ΔH = 781.5 - 793.0 = -11.5 kJ/mol